A distorted molecule, computed positions (Å) and forces (eV/Å, ±0.009). Atoms in the order of the SMILES, hydrogens last

# CN(C)C/C=C\c1ccc(F)cc1

Energy above the relaxed shape: 6.713 eV

atom x y z Fx Fy Fz
C1 -2.896 0.757 0.328 0.883 -1.003 8.401
N2 -1.916 0.037 -0.396 0.159 5.003 -3.495
C3 -2.699 -0.037 -1.645 2.941 -8.693 -0.245
C4 -0.833 1.135 -0.732 -0.161 0.572 0.341
C5 0.203 0.462 -1.595 -9.162 6.368 -4.831
C6 1.273 -0.047 -1.348 8.141 -5.450 -1.068
C7 1.651 -0.560 -0.095 2.439 1.681 1.698
C8 3.033 -0.418 0.288 2.801 -0.796 -1.935
C9 3.592 -0.710 1.503 -6.455 -0.563 1.761
C10 2.488 -1.074 2.662 4.795 0.636 -6.701
F11 3.180 -1.514 3.698 -1.469 -0.211 1.414
C12 1.223 -1.231 2.156 -2.144 0.393 4.792
C13 0.742 -0.828 0.856 5.932 -1.337 3.338
H14 -2.218 1.193 1.306 -1.996 -1.059 -1.861
H15 -3.607 -0.065 0.866 1.083 2.345 -1.522
H16 -3.342 1.684 0.026 -0.540 0.032 -1.127
H17 -2.080 -0.553 -2.451 0.112 0.081 0.944
H18 -3.007 0.663 -2.276 -2.103 4.248 -1.068
H19 -3.344 -0.931 -1.421 -0.515 1.491 -0.566
H20 -0.324 1.441 0.184 -0.312 -0.328 0.351
H21 -1.223 2.307 -1.131 0.559 -3.707 0.516
H22 0.029 0.629 -2.684 -0.128 0.014 0.791
H23 1.893 -0.373 -2.256 -0.570 0.521 1.523
H24 3.847 -0.245 -0.565 -2.081 -0.243 1.599
H25 4.581 -0.960 1.613 2.182 0.087 0.645
H26 0.462 -1.394 3.088 1.289 -0.039 -2.661
H27 -0.216 -0.787 0.770 -5.679 -0.046 -1.031